Reaction enthalpies from bond strengths, computed (isolated molecules, 298.15 K, bond dissociation enthalpies in kJ/mol, machine-learned potential, ±2 kJ/mol)

C#Cc1cnncn1 + Cl (hydrogen chloride) -> C#CCl (chloroacetylene) + c1cnncn1: ΔH 77.9 kJ/mol
  broken: C-C in C#Cc1cnncn1 546.0, Cl-H in Cl (hydrogen chloride) 431.1
  formed: C-Cl in C#CCl (chloroacetylene) 458.6, C-H in c1cnncn1 440.6

CCCC(=O)C=CCCO + CCl (chloromethane) -> C (methane) + O=C(C=CCCO)CCCCl: ΔH -17.9 kJ/mol
  broken: H-C in CCCC(=O)C=CCCO 426.0, C-Cl in CCl (chloromethane) 349.7
  formed: H-C in C (methane) 438.0, C-Cl in O=C(C=CCCO)CCCCl 355.6

CCNC(=O)COC + OO (hydrogen peroxide) -> COCC(=O)NCCO + O (water): ΔH -265.0 kJ/mol
  broken: C-H in CCNC(=O)COC 427.5, O-O in OO (hydrogen peroxide) 209.5
  formed: C-O in COCC(=O)NCCO 405.6, H-O in O (water) 496.4